A molecule relaxed and distorted: calculated positions (Å); atoms in the order of the SMILES, hydrogens last

## NC[C@@H]1N[C@@H]1c1ccc(N)cc1

Relaxed:
{"atoms": ["N", "C", "C", "N", "C", "C", "C", "C", "C", "N", "C", "C", "H", "H", "H", "H", "H", "H", "H", "H", "H", "H", "H", "H", "H"],
 "positions": [[1.0, -2.79, -0.02], [0.86, -2.11, 1.26], [1.92, -1.05, 1.36], [1.63, 0.09, 2.23], [1.7, 0.31, 0.78], [0.45, 0.68, 0.08], [0.44, 0.78, -1.31], [-0.71, 1.11, -2.01], [-1.91, 1.35, -1.32], [-3.09, 1.61, -2.02], [-1.9, 1.25, 0.07], [-0.74, 0.93, 0.76], [0.36, -3.58, -0.07], [0.73, -2.16, -0.77], [1.01, -2.84, 2.06], [-0.12, -1.64, 1.42], [2.94, -1.42, 1.33], [2.48, 0.42, 2.68], [2.59, 0.8, 0.41], [1.36, 0.6, -1.86], [-0.7, 1.17, -3.09], [-3.77, 2.13, -1.48], [-2.95, 2.04, -2.92], [-2.82, 1.44, 0.62], [-0.74, 0.86, 1.84]]}

11.91 eV higher:
{"atoms": ["N", "C", "C", "N", "C", "C", "C", "C", "C", "N", "C", "C", "H", "H", "H", "H", "H", "H", "H", "H", "H", "H", "H", "H", "H"],
 "positions": [[0.9, -2.9, 0.19], [0.82, -2.1, 1.24], [1.89, -1.02, 1.29], [1.55, 0.23, 2.36], [1.65, 0.44, 0.7], [0.33, 0.69, -0.01], [0.46, 0.86, -1.21], [-0.75, 1.16, -2.14], [-1.69, 1.39, -1.46], [-2.9, 1.46, -2.14], [-2.02, 1.16, -0.05], [-0.78, 0.96, 0.76], [0.28, -3.59, 0.11], [0.59, -2.19, -0.83], [1.12, -2.88, 2.12], [-0.02, -1.73, 1.51], [2.87, -1.54, 1.27], [2.4, 0.39, 2.49], [2.86, 0.78, 0.42], [1.4, 0.61, -1.81], [-0.69, 1.21, -2.95], [-3.67, 2.16, -1.53], [-2.97, 2.0, -2.94], [-2.91, 1.52, 0.7], [-0.71, 0.74, 1.95]]}